Electron affinities of radicals (calculated, gas phase, 298.15 K, ±2 kJ/mol)

radical: anion | electron affinity (kJ/mol)
CON1CC(C(F)(F)F)[CH]C1=O: CON1CC(C(F)(F)F)[CH-]C1=O | 226
[C]#CCCC(C)F: [C-]#CCCC(C)F | 295
C=CC(OCC=CC([O])=O)OC(C)=O: C=CC(OCC=CC(=O)[O-])OC(C)=O | 368
[CH2]C(=O)OC(C=C)OCC=CC(=O)O: C=CC(OCC=CC(=O)O)OC([CH2-])=O | 228
CN(C)c1nc2ccc(C([NH])=O)cc2[nH]1: CN(C)c1nc2ccc(C([NH-])=O)cc2[nH]1 | 279
CN(C)C1=Nc2ccc(C(N)=O)cc2[N]1: CN(C)c1nc2ccc(C(N)=O)cc2[n-]1 | 271
C=CCCC([O])CO: C=CCCC([O-])CO | 251
C=CCCC(O)C[O]: C=CCCC(O)C[O-] | 240
CC(C)(C)COc1cccc(C([O])=O)c1: CC(C)(C)COc1cccc(C(=O)[O-])c1 | 350